**Calculated reaction enthalpies from bond strengths (isolated molecules, 298.15 K, bond dissociation enthalpies in kcal/mol, ±0.5 kcal/mol)**

Cc1cccc(CCN)c1 + N (ammonia) -> Cc1cccc(N)c1 + CCN (ethylamine): ΔH 5.3 kcal/mol
  broken: C-C in Cc1cccc(CCN)c1 103.6, N-H in N (ammonia) 107.2
  formed: C-N in Cc1cccc(N)c1 103.8, C-H in CCN (ethylamine) 101.7